**Effects of one substituent (calculated, isolated molecules, 298.15 K, ±2 kJ/mol)**

**Bond dissociation enthalpy**

| substituent | molecule | product | bond dissociation enthalpy (kJ/mol) |
| --- | --- | --- | --- |
| bromo | CC(=O)Oc1cc2ccc(Br)cc2o1 | CC(=O)Oc1[c]c2ccc(Br)cc2o1 + [H] | 507.3 |
| methylsulfonyl | CC(=O)Oc1cc2ccc(S(C)(=O)=O)cc2o1 | CC(=O)Oc1[c]c2ccc(S(C)(=O)=O)cc2o1 + [H] | 507.8 |
| acetamido | CC(=O)Nc1ccc2cc(OC(C)=O)oc2c1 | CC(=O)Nc1ccc2[c]c(OC(C)=O)oc2c1 + [H] | 506.3 |
| trifluoromethyl | CC(=O)Oc1cc2ccc(C(F)(F)F)cc2o1 | CC(=O)Oc1[c]c2ccc(C(F)(F)F)cc2o1 + [H] | 507.9 |
| carboxy | CC(=O)Oc1cc2ccc(C(=O)O)cc2o1 | CC(=O)Oc1[c]c2ccc(C(=O)O)cc2o1 + [H] | 507.3 |

| substituent | molecule | product | bond dissociation enthalpy (kJ/mol) |
| --- | --- | --- | --- |
| H | COC(=O)Cc1ccncc1 | CO[C]=O + [CH2]c1ccncc1 | 339.6 |
| chloro | O=C(Cc1ccncc1)OCCl | O=[C]OCCl + [CH2]c1ccncc1 | 341.9 |
| carboxymethyl | O=C(O)CCOC(=O)Cc1ccncc1 | O=[C]OCCC(=O)O + [CH2]c1ccncc1 | 346.0 |
| bromo | O=C(Cc1ccncc1)OCBr | O=[C]OCBr + [CH2]c1ccncc1 | 343.6 |
| trimethylsilyl | C[Si](C)(C)COC(=O)Cc1ccncc1 | C[Si](C)(C)CO[C]=O + [CH2]c1ccncc1 | 343.4 |

**Proton affinity**

| substituent | molecule | product | proton affinity (kJ/mol) |
| --- | --- | --- | --- |
| trifluoromethyl | COC1CCN(C(F)(F)F)CC1 | COC1CC[NH+](C(F)(F)F)CC1 | 879.4 |
| dimethylamino | COC1CCN(N(C)C)CC1 | COC1CC[NH+](N(C)C)CC1 | 973.5 |
| fluoro | COC1CCN(F)CC1 | COC1CC[NH+](F)CC1 | 893.6 |
| acetoxy | COC1CCN(OC(C)=O)CC1 | COC1CC[NH+](OC(C)=O)CC1 | 951.4 |
| benzyl | COC1CCN(Cc2ccccc2)CC1 | COC1CC[NH+](Cc2ccccc2)CC1 | 986.4 |